## Computed effects of one substituent (isolated molecules, 298.15 K, machine-learned potential, ±0.02 eV)

### Bond dissociation enthalpy

substituent,molecule,product,bond dissociation enthalpy (eV)
carboxy,CN(C)c1cccc(NCC(=O)O)c1,CN(C)c1cccc([N]CC(=O)O)c1 + [H],3.749
tert-butyl,CN(C)c1cccc(NCC(C)(C)C)c1,CN(C)c1cccc([N]CC(C)(C)C)c1 + [H],3.751
isopropyl,CC(C)CNc1cccc(N(C)C)c1,CC(C)C[N]c1cccc(N(C)C)c1 + [H],3.798
dimethylamino,CN(C)CNc1cccc(N(C)C)c1,CN(C)C[N]c1cccc(N(C)C)c1 + [H],3.836
cyclopropyl,CN(C)c1cccc(NCC2CC2)c1,CN(C)c1cccc([N]CC2CC2)c1 + [H],3.842
ethynyl,C#CCNc1cccc(N(C)C)c1,C#CC[N]c1cccc(N(C)C)c1 + [H],3.847
methylsulfonyl,CN(C)c1cccc(NCS(C)(=O)=O)c1,CN(C)c1cccc([N]CS(C)(=O)=O)c1 + [H],3.849
vinyl,C=CCNc1cccc(N(C)C)c1,C=CC[N]c1cccc(N(C)C)c1 + [H],3.861
benzyl,CN(C)c1cccc(NCCc2ccccc2)c1,CN(C)c1cccc([N]CCc2ccccc2)c1 + [H],3.885
mercapto,CN(C)c1cccc(NCS)c1,CN(C)c1cccc([N]CS)c1 + [H],3.897
methoxy,COCNc1cccc(N(C)C)c1,COC[N]c1cccc(N(C)C)c1 + [H],3.920
chloro,CN(C)c1cccc(NCCl)c1,CN(C)c1cccc([N]CCl)c1 + [H],3.973

### Condensation of the acid with methylamine with CN

substituent,molecule,product,reaction enthalpy (eV)
methylsulfonyl,CS(=O)(=O)C(CCC#N)C(=O)O,CNC(=O)C(CCC#N)S(C)(=O)=O + O,-0.464
chloro,N#CCCC(Cl)C(=O)O,CNC(=O)C(Cl)CCC#N + O,-0.454
cyano,N#CCCC(C#N)C(=O)O,CNC(=O)C(C#N)CCC#N + O,-0.441
carboxy,N#CCCC(C(=O)O)C(=O)O,CNC(=O)C(CCC#N)C(=O)O + O,-0.439
2-oxopropyl,CC(=O)CC(CCC#N)C(=O)O,CNC(=O)C(CCC#N)CC(C)=O + O,-0.413
2-hydroxyethyl,N#CCCC(CCO)C(=O)O,CNC(=O)C(CCO)CCC#N + O,-0.381
H,N#CCCCC(=O)O,CNC(=O)CCCC#N + O,-0.312

### Hydration of the carbonyl group with O

substituent,molecule,product,reaction enthalpy (eV)
carboxy,O=C(O)CC(=O)Cc1ccc(C(F)(F)F)cc1,O=C(O)CC(O)(O)Cc1ccc(C(F)(F)F)cc1,-0.434
methoxymethyl,COCCC(=O)Cc1ccc(C(F)(F)F)cc1,COCCC(O)(O)Cc1ccc(C(F)(F)F)cc1,-0.415
hydroxy,O=C(CO)Cc1ccc(C(F)(F)F)cc1,OCC(O)(O)Cc1ccc(C(F)(F)F)cc1,-0.367
cyano,N#CCC(=O)Cc1ccc(C(F)(F)F)cc1,N#CCC(O)(O)Cc1ccc(C(F)(F)F)cc1,-0.361
H,CC(=O)Cc1ccc(C(F)(F)F)cc1,CC(O)(O)Cc1ccc(C(F)(F)F)cc1,-0.312
2-hydroxyethyl,O=C(CCCO)Cc1ccc(C(F)(F)F)cc1,OCCCC(O)(O)Cc1ccc(C(F)(F)F)cc1,-0.311
cyanomethyl,N#CCCC(=O)Cc1ccc(C(F)(F)F)cc1,N#CCCC(O)(O)Cc1ccc(C(F)(F)F)cc1,-0.276
isopropyl,CC(C)CC(=O)Cc1ccc(C(F)(F)F)cc1,CC(C)CC(O)(O)Cc1ccc(C(F)(F)F)cc1,-0.192